# Enthalpies of isomers of C16H15ClO, calculated (gas phase, 298.15 K, from a machine-learned potential, ±3 kJ/mol)

isomer: enthalpy above the lowest of these (kJ/mol)
O=C[C@H](CCc1ccccc1)c1ccc(Cl)cc1: 34
COc1ccc(/C(C)=C\c2ccc(Cl)cc2)cc1: 88
Clc1ccc(CO/C=C/Cc2ccccc2)cc1: 107
COCc1cccc(/C=C/c2ccc(Cl)cc2)c1: 102
O=C(CCc1ccccc1)Cc1ccc(Cl)cc1: 0
Cc1ccc([C@H](O)/C=C/c2ccc(Cl)cc2)cc1: 61